## Calculated effects of one substituent (isolated molecules, 298.15 K, ±0.02 eV)

### Bond dissociation enthalpy

substituent	molecule	product	bond dissociation enthalpy (eV)
2-thienyl	CC(C)CSSCc1cccs1	CC(C)CSS[CH]c1cccs1 + [H]	3.637
propynyl	CC#CCSSCC(C)C	CC#C[CH]SSCC(C)C + [H]	3.678
4-nitrophenyl	CC(C)CSSCc1ccc([N+](=O)[O-])cc1	CC(C)CSS[CH]c1ccc([N+](=O)[O-])cc1 + [H]	3.700
carboxy	CC(C)CSSCC(=O)O	CC(C)CSS[CH]C(=O)O + [H]	3.795
methylsulfonyl	CC(C)CSSCS(C)(=O)=O	CC(C)CSS[CH]S(C)(=O)=O + [H]	4.105
H	CSSCC(C)C	[CH2]SSCC(C)C + [H]	4.125

substituent	molecule	product	bond dissociation enthalpy (eV)
dimethylamino	CN(C)CS(=O)(=O)NCCl	[CH2]N(C)C + O=[S](=O)NCCl	2.883
formyl	O=CCS(=O)(=O)NCCl	[CH2]C=O + O=[S](=O)NCCl	2.885
methylthio	CSCS(=O)(=O)NCCl	[CH2]SC + O=[S](=O)NCCl	2.988
acetoxy	CC(=O)OCS(=O)(=O)NCCl	[CH2]OC(C)=O + O=[S](=O)NCCl	2.992
fluoro	O=S(=O)(CF)NCCl	O=[S](=O)NCCl + [CH2]F	3.088
tert-butyl	CC(C)(C)CS(=O)(=O)NCCl	[CH2]C(C)(C)C + O=[S](=O)NCCl	3.266
isopropyl	CC(C)CS(=O)(=O)NCCl	[CH2]C(C)C + O=[S](=O)NCCl	3.303
methyl	CCS(=O)(=O)NCCl	[CH2]C + O=[S](=O)NCCl	3.309
methylsulfonyl	CS(=O)(=O)CS(=O)(=O)NCCl	[CH2]S(C)(=O)=O + O=[S](=O)NCCl	3.313
ethyl	CCCS(=O)(=O)NCCl	[CH2]CC + O=[S](=O)NCCl	3.327
hydroxymethyl	O=S(=O)(CCO)NCCl	O=[S](=O)NCCl + [CH2]CO	3.339
benzyl	O=S(=O)(CCc1ccccc1)NCCl	O=[S](=O)NCCl + [CH2]Cc1ccccc1	3.422

### Proton affinity

substituent	molecule	product	proton affinity (eV)
nitro	O=[N+]([O-])c1cnc(O)cn1	O=[N+]([O-])c1c[nH+]c(O)cn1	8.391
cyano	N#Cc1cnc(O)cn1	N#Cc1c[nH+]c(O)cn1	8.422
carbamoyl	NC(=O)c1cnc(O)cn1	NC(=O)c1c[nH+]c(O)cn1	8.883
H	Oc1cnccn1	Oc1cncc[nH+]1	8.959
hydroxy	Oc1cnc(O)cn1	Oc1c[nH+]c(O)cn1	8.997
acetoxy	CC(=O)Oc1cnc(O)cn1	CC(=O)Oc1c[nH+]c(O)cn1	9.033
methylthio	CSc1cnc(O)cn1	CSc1c[nH+]c(O)cn1	9.114
methoxy	COc1cnc(O)cn1	COc1c[nH+]c(O)cn1	9.139
hydroxymethyl	OCc1cnc(O)cn1	OCc1c[nH+]c(O)cn1	9.166
phenyl	Oc1cnc(-c2ccccc2)cn1	Oc1cnc(-c2ccccc2)c[nH+]1	9.178
isopropyl	CC(C)c1cnc(O)cn1	CC(C)c1c[nH+]c(O)cn1	9.183
aminomethyl	NCc1cnc(O)cn1	NCc1c[nH+]c(O)cn1	9.284